Computed tautomeric equilibria (isolated molecules, 298.15 K, ±1.7 kJ/mol)

{"tautomer_a": "CC(=CO)CCl", "tautomer_b": "CC(C=O)CCl", "delta_h_a_to_b_kj_per_mol": -27.1, "delta_g_a_to_b_kj_per_mol": -25.2, "b_at_equilibrium": ">99"}
{"tautomer_a": "N=C(O)C1C=CC(=S)S1", "tautomer_b": "NC(=O)c1ccc(S)s1", "delta_h_a_to_b_kj_per_mol": -82.1, "delta_g_a_to_b_kj_per_mol": -86.2, "b_at_equilibrium": ">99"}
{"tautomer_a": "NC(=O)C1C=CC(=S)S1", "tautomer_b": "NC(=O)c1ccc(S)s1", "delta_h_a_to_b_kj_per_mol": -28.7, "delta_g_a_to_b_kj_per_mol": -31.7, "b_at_equilibrium": ">99"}
{"tautomer_a": "NC(=O)C1=CCC(=S)S1", "tautomer_b": "NC(=O)c1ccc(S)s1", "delta_h_a_to_b_kj_per_mol": -43.4, "delta_g_a_to_b_kj_per_mol": -42.7, "b_at_equilibrium": ">99"}
{"tautomer_a": "N=C(O)c1ccc(S)s1", "tautomer_b": "NC(=O)c1ccc(S)s1", "delta_h_a_to_b_kj_per_mol": -47.4, "delta_g_a_to_b_kj_per_mol": -49.0, "b_at_equilibrium": ">99"}
{"tautomer_a": "CC(C#N)CC=[N+]([O-])O", "tautomer_b": "CC(C#N)CC[N+](=O)[O-]", "delta_h_a_to_b_kj_per_mol": -43.5, "delta_g_a_to_b_kj_per_mol": -42.8, "b_at_equilibrium": ">99"}